Enthalpies of isomers (calculated, isolated molecules, 298.15 K)

C8H19NO2Si (±0.5 kcal/mol):

| isomer | ΔH relative to the lowest isomer listed (kcal/mol) |
| --- | --- |
| CCO[C@@]1([Si](C)(C)C)CNOC1 | 40.5 |
| CO[C@@H]1[C@@H](N)OC[C@@H]1[Si](C)(C)C | 0.0 |

C9H14O (±0.2 kcal/mol):

| isomer | ΔH relative to the lowest isomer listed (kcal/mol) |
| --- | --- |
| CC/C=C/C=C\C=C/OC | 2.6 |
| CC/C=C/C=C/C=C\OC | 1.3 |
| CC/C=C/C=C\C=C\OC | 1.3 |
| CC/C=C/C=C/C=C/OC | 0.0 |

C5H10BNO4 (±0.2 kcal/mol):

| isomer | ΔH relative to the lowest isomer listed (kcal/mol) |
| --- | --- |
| COC[C@@H]1C(=O)N[C@H]1B(O)O | 1.8 |
| COC[C@@H]1C(=O)N[C@@H]1B(O)O | 0.0 |

C10H14O (±0.5 kcal/mol):

| isomer | ΔH relative to the lowest isomer listed (kcal/mol) |
| --- | --- |
| C=C[C@@H](O)C[C@H](C#CC)C=C | 30.2 |
| C=C[C@H]1C=C[C@@H](CCO)C=C1 | 1.5 |
| C=CC[C@H]1C=C[C@@H](CO)C=C1 | 0.0 |

C5H8ClNO2 (±0.19 kcal/mol):

| isomer | ΔH relative to the lowest isomer listed (kcal/mol) |
| --- | --- |
| NCC(=O)/C=C(/O)CCl | 7.6 |
| NCC(=O)/C=C(\O)CCl | 0.0 |

C7H13NO2 (±0.2 kcal/mol):

| isomer | ΔH relative to the lowest isomer listed (kcal/mol) |
| --- | --- |
| CC[C@@H]1NC(=O)[C@@H]1COC | 1.1 |
| CC[C@@H]1NC(=O)[C@H]1COC | 0.0 |

C11H20O3 (±0.2 kcal/mol):

| isomer | ΔH relative to the lowest isomer listed (kcal/mol) |
| --- | --- |
| C1CC[C@@H](CO[C@@H]2CCCOC2)OC1 | 1.8 |
| C1CC[C@@H](CO[C@H]2CCCOC2)OC1 | 0.0 |

C11H20N4O3 (±0.3 kcal/mol):

| isomer | ΔH relative to the lowest isomer listed (kcal/mol) |
| --- | --- |
| CN(C)[C@@]12CCC[C@H]1N(/C=N/O)C[C@@H]([N+](=O)[O-])C2 | 5.6 |
| CN(C)[C@@]12CCC[C@@H]1N(/C=N\O)C[C@@H]([N+](=O)[O-])C2 | 3.8 |
| CN(C)[C@@]12CCC[C@@H]1N(/C=N/O)C[C@@H]([N+](=O)[O-])C2 | 1.6 |
| CN(C)[C@@]12CCC[C@@H]1N(/C=N/O)C[C@H]([N+](=O)[O-])C2 | 0.0 |